Calculated reaction enthalpies from bond strengths (gas phase, 298.15 K, bond dissociation enthalpies in kJ/mol, ±2 kJ/mol)

NCc1cccc(NCF)c1 + ClCl → Cl + NCc1ccc(Cl)c(NCF)c1
Broken: H-C in NCc1cccc(NCF)c1 472.7, Cl-Cl in ClCl 242.0
Formed: H-Cl in Cl 431.1, C-Cl in NCc1ccc(Cl)c(NCF)c1 410.1
ΔH = 714.7 - 841.2 = -126.5 kJ/mol

O=[N+]([O-])c1ccc(O)o1 + F → O=[N+]([O-])c1oc(O)cc1F + [H][H]
Broken: C-H in O=[N+]([O-])c1ccc(O)o1 510.2, F-H in F 570.3
Formed: C-F in O=[N+]([O-])c1oc(O)cc1F 531.0, H-H in [H][H] 435.4
ΔH = 1080.5 - 966.4 = 114.1 kJ/mol

CN(C)CC=Cc1cccc(S)c1 + F → CN(C)CC=CF + Sc1ccccc1
Broken: C-C in CN(C)CC=Cc1cccc(S)c1 489.2, F-H in F 570.3
Formed: C-F in CN(C)CC=CF 518.7, C-H in Sc1ccccc1 471.0
ΔH = 1059.5 - 989.7 = 69.8 kJ/mol